# Effects of one substituent, calculated (isolated molecules, 298.15 K, ±0.5 kcal/mol)

## Bond dissociation enthalpy

substituent	molecule	product	bond dissociation enthalpy (kcal/mol)
chloromethyl	Nc1ccc(C(NCCl)C(=O)O)cc1	Nc1ccc(C([N]CCl)C(=O)O)cc1 + [H]	100.9
phenyl	Nc1ccc(C(Nc2ccccc2)C(=O)O)cc1	Nc1ccc(C([N]c2ccccc2)C(=O)O)cc1 + [H]	88.5
acetamido	CC(=O)NNC(C(=O)O)c1ccc(N)cc1	CC(=O)N[N]C(C(=O)O)c1ccc(N)cc1 + [H]	84.3
cyclopropyl	Nc1ccc(C(NC2CC2)C(=O)O)cc1	Nc1ccc(C([N]C2CC2)C(=O)O)cc1 + [H]	91.8
trifluoromethoxy	Nc1ccc(C(NOC(F)(F)F)C(=O)O)cc1	Nc1ccc(C([N]OC(F)(F)F)C(=O)O)cc1 + [H]	89.8
methyl	CNC(C(=O)O)c1ccc(N)cc1	C[N]C(C(=O)O)c1ccc(N)cc1 + [H]	97.9
chloro	Nc1ccc(C(NCl)C(=O)O)cc1	Nc1ccc(C([N]Cl)C(=O)O)cc1 + [H]	91.3
H	Nc1ccc(C(N)C(=O)O)cc1	[NH]C(C(=O)O)c1ccc(N)cc1 + [H]	100.9

## Hydrolysis of the C(=O)-N bond with O

substituent	molecule	product	reaction enthalpy (kcal/mol)
H	CN(C)NC(=O)O	CN(C)N + O=C(O)O	6.7
isopropenyl	C=C(C)N(C(=O)O)N(C)C	C=C(C)NN(C)C + O=C(O)O	-1.0
carboxy	CN(C)N(C(=O)O)C(=O)O	CN(C)NC(=O)O + O=C(O)O	4.9
4-methoxyphenyl	COc1ccc(N(C(=O)O)N(C)C)cc1	COc1ccc(NN(C)C)cc1 + O=C(O)O	2.0
chloromethyl	CN(C)N(CCl)C(=O)O	CN(C)NCCl + O=C(O)O	3.8
phenoxy	CN(C)N(Oc1ccccc1)C(=O)O	CN(C)NOc1ccccc1 + O=C(O)O	-1.1